## Computed geometry of C#CC/C=C\CC(N)=O, C7H9NO (isolated molecules, Å, at the energy minimum)

18
C#CC/C=C\CC(N)=O C7H9NO
H -2.37 0.53 -1.85
C 0.67 1.23 -0.61
N 1.24 -1.16 1.29
C 1.63 0.14 1.40
C -1.64 -1.09 -0.75
H -1.60 -3.30 -0.29
C -1.65 0.35 -1.05
O 2.70 0.47 1.85
H -2.02 0.88 -0.17
C 0.60 1.15 0.89
H 1.61 1.58 -1.02
H 1.94 -1.86 1.47
H 0.87 2.10 1.34
H 0.43 -1.41 0.75
C -1.61 -2.26 -0.50
H -0.39 0.86 1.23
C -0.29 0.87 -1.45
H -0.10 0.93 -2.52

Rotational constants (GHz): 2.597, 1.089, 0.827